# Effects of one substituent, computed (isolated molecules, 298.15 K, machine-learned potential, ±0.6 kcal/mol)

## Deprotonation enthalpy

substituent: molecule | product | deprotonation enthalpy (kcal/mol)
formyl: CC(=O)Nc1cccc(NCC=O)c1 | CC(=O)Nc1cccc(N[CH-]C=O)c1 | 350.3
methoxycarbonyl: COC(=O)CNc1cccc(NC(C)=O)c1 | COC(=O)[CH-]Nc1cccc(NC(C)=O)c1 | 358.7
carbamoyl: CC(=O)Nc1cccc(NCC(N)=O)c1 | CC(=O)Nc1cccc(N[CH-]C(N)=O)c1 | 363.5
cyano: CC(=O)Nc1cccc(NCC#N)c1 | CC(=O)Nc1cccc(N[CH-]C#N)c1 | 359.4
methylsulfonyl: CC(=O)Nc1cccc(NCS(C)(=O)=O)c1 | CC(=O)Nc1cccc(N[CH-]S(C)(=O)=O)c1 | 355.4
carboxy: CC(=O)Nc1cccc(NCC(=O)O)c1 | CC(=O)Nc1cccc(N[CH-]C(=O)O)c1 | 355.7
nitro: CC(=O)Nc1cccc(NC[N+](=O)[O-])c1 | CC(=O)Nc1cccc(N[CH-][N+](=O)[O-])c1 | 346.0
acetyl: CC(=O)CNc1cccc(NC(C)=O)c1 | CC(=O)[CH-]Nc1cccc(NC(C)=O)c1 | 352.1

## Proton affinity

substituent: molecule | product | proton affinity (kcal/mol)
methoxycarbonyl: COC(=O)C1CN(CN)CCO1 | COC(=O)C1CN(CN)CC[OH+]1 | 204.8
acetoxy: CC(=O)OC1CN(CN)CCO1 | CC(=O)OC1CN(CN)CC[OH+]1 | 206.1
carboxy: NCN1CCOC(C(=O)O)C1 | NCN1CC[OH+]C(C(=O)O)C1 | 197.9
cyclopropyl: NCN1CCOC(C2CC2)C1 | NCN1CC[OH+]C(C2CC2)C1 | 203.5
acetyl: CC(=O)C1CN(CN)CCO1 | CC(=O)C1CN(CN)CC[OH+]1 | 204.6
hydroxymethyl: NCN1CCOC(CO)C1 | NCN1CC[OH+]C(CO)C1 | 205.5
vinyl: C=CC1CN(CN)CCO1 | C=CC1CN(CN)CC[OH+]1 | 201.7
phenyl: NCN1CCOC(c2ccccc2)C1 | NCN1CC[OH+]C(c2ccccc2)C1 | 203.9